Computed positions (Å) and forces (eV/Å, ±0.009), a distorted molecule. Atoms in the order of the SMILES, hydrogens last

**Cc1ccc([C@H]2O[C@H]2B(O)O)cc1**

Energy above the relaxed shape: 1.813 eV

atom,x (Å),y (Å),z (Å),Fx (eV/Å),Fy (eV/Å),Fz (eV/Å)
C1,-1.189,0.392,3.538,-1.870,-0.274,-0.126
C2,-0.971,0.087,2.057,-1.571,3.266,2.211
C3,-0.378,-1.039,1.755,1.519,-2.393,-6.261
C4,-0.139,-1.369,0.291,-2.788,4.663,3.201
C5,-0.585,-0.423,-0.675,2.006,-2.877,1.779
C6,-0.285,-0.774,-2.084,-2.211,1.217,-0.777
O7,-0.259,0.435,-2.899,1.394,-1.874,-0.253
C8,0.983,-0.515,-2.752,-1.240,1.444,-0.249
B9,2.140,0.245,-2.013,-1.373,1.536,0.248
O10,3.273,-0.466,-1.947,3.097,2.511,2.616
O11,1.929,1.554,-1.493,3.221,-3.083,-0.127
C12,-1.163,0.764,-0.230,-0.702,0.750,-3.612
C13,-1.401,0.992,1.051,-1.198,2.721,3.856
H14,-2.075,-0.207,3.912,0.727,0.822,-0.438
H15,-1.358,1.448,3.781,-0.093,-0.244,-0.353
H16,-0.389,0.067,4.154,0.984,-0.331,0.285
H17,-0.037,-1.762,2.405,0.561,-1.153,1.682
H18,0.280,-2.275,0.125,1.310,-2.496,-1.080
H19,-0.980,-1.538,-2.514,0.860,0.459,0.325
H20,1.156,-1.101,-3.649,0.054,0.147,0.070
H21,3.954,0.109,-1.367,-2.037,-2.087,-2.012
H22,1.090,1.844,-1.731,-2.403,0.680,-0.663
H23,-1.512,1.504,-0.993,0.477,-0.758,0.676
H24,-1.918,2.024,1.416,1.275,-2.645,-0.998